**Reaction enthalpies from bond strengths, calculated (gas phase, 298.15 K, bond dissociation enthalpies in kcal/mol, ±0.6 kcal/mol)**

CS(=O)(=O)c1ccnc(CN)c1 + chloromethane (CCl) → methane (C) + CS(=O)(=O)c1cc(Cl)nc(CN)c1: ΔH -5.6 kcal/mol
  broken: H-C in CS(=O)(=O)c1ccnc(CN)c1 107.6, C-Cl in chloromethane (CCl) 83.6
  formed: H-C in methane (C) 104.7, C-Cl in CS(=O)(=O)c1cc(Cl)nc(CN)c1 92.1